# Interaction energies of O=CF and CNC(C)=O, H···O, calculated (gas phase, molecules kept rigid in the shapes that they have in contact, zero with the same shapes far apart, machine-learned potential, ±0.1 kcal/mol)

distance (Å): energy (kcal/mol)
1.69: -3.0
1.89: -6.1
2.09: -6.8
2.29: -6.4
2.49: -5.7
2.79: -4.5
3.09: -3.5
3.59: -2.3
4.09: -1.6
5.09: -0.9
6.09: -0.5
8.09: -0.2